Bond strengths of C=CCN=CCS (computed, gas phase, 298.15 K, ±1.8 kJ/mol):

bond: radicals formed, bond dissociation enthalpy (kJ/mol)
C-H: [CH]=CCN=CCS + [H], 465
C-H: C=[C]CN=CCS + [H], 455
C-H: C=CCN=[C]CS + [H], 413
C-C: [CH]=C + [CH2]N=CCS, 369
S-H: C=CCN=CC[S] + [H], 367
C-H: C=CCN=C[CH]S + [H], 355
C-C: [CH]=NCC=C + [CH2]S, 353
C-H: C=C[CH]N=CCS + [H], 327
C-S: [CH2]C=NCC=C + [SH], 268
C-N: [CH2]C=C + [N]=CCS, 256